Computed enthalpies of homolysis (isolated molecules, 298.15 K, from a machine-learned potential, ±0.6 kcal/mol)

CC(=O)C=CN(C)C

{"bond": "C-C", "radicals_formed": "methyl radical, [CH3] + CN(C)C=C[C]=O", "enthalpy_of_homolysis_kcal_per_mol": 82.5}
{"bond": "C-C", "radicals_formed": "acetyl radical, C[C]=O + [CH]=CN(C)C", "enthalpy_of_homolysis_kcal_per_mol": 101.8}
{"bond": "C-N", "radicals_formed": "[CH]=CC(C)=O + C[N]C", "enthalpy_of_homolysis_kcal_per_mol": 100.4}
{"bond": "C-N", "radicals_formed": "C[N]C=CC(C)=O + methyl radical, [CH3]", "enthalpy_of_homolysis_kcal_per_mol": 71.1}
{"bond": "C-H", "radicals_formed": "[CH2]C(=O)C=CN(C)C + hydrogen atom, [H]", "enthalpy_of_homolysis_kcal_per_mol": 96.2}
{"bond": "C-H", "radicals_formed": "CC(=O)[C]=CN(C)C + hydrogen atom, [H]", "enthalpy_of_homolysis_kcal_per_mol": 112.6}
{"bond": "C-H", "radicals_formed": "CC(=O)C=[C]N(C)C + hydrogen atom, [H]", "enthalpy_of_homolysis_kcal_per_mol": 105.9}
{"bond": "C-H", "radicals_formed": "[CH2]N(C)C=CC(C)=O + hydrogen atom, [H]", "enthalpy_of_homolysis_kcal_per_mol": 90.8}

CN(C)C1CC(O)C(=O)O1

{"bond": "C-N", "radicals_formed": "methyl radical, [CH3] + C[N]C1CC(O)C(=O)O1", "enthalpy_of_homolysis_kcal_per_mol": 81.7}
{"bond": "C-N", "radicals_formed": "C[N]C + O=C1O[CH]CC1O", "enthalpy_of_homolysis_kcal_per_mol": 84.2}
{"bond": "C-O", "radicals_formed": "CN(C)C1C[CH]C(=O)O1 + hydroxyl radical, [OH]", "enthalpy_of_homolysis_kcal_per_mol": 89.2}
{"bond": "C-H", "radicals_formed": "[CH2]N(C)C1CC(O)C(=O)O1 + hydrogen atom, [H]", "enthalpy_of_homolysis_kcal_per_mol": 94.9}
{"bond": "C-H", "radicals_formed": "CN(C)[C]1CC(O)C(=O)O1 + hydrogen atom, [H]", "enthalpy_of_homolysis_kcal_per_mol": 94.7}
{"bond": "C-H", "radicals_formed": "CN(C)C1[CH]C(O)C(=O)O1 + hydrogen atom, [H]", "enthalpy_of_homolysis_kcal_per_mol": 100.1}
{"bond": "C-H", "radicals_formed": "CN(C)C1C[C](O)C(=O)O1 + hydrogen atom, [H]", "enthalpy_of_homolysis_kcal_per_mol": 84.1}
{"bond": "O-H", "radicals_formed": "CN(C)C1CC([O])C(=O)O1 + hydrogen atom, [H]", "enthalpy_of_homolysis_kcal_per_mol": 109.2}

CCCC(=O)Nc1cccc(NC(C)=O)c1

{"bond": "C-C", "radicals_formed": "methyl radical, [CH3] + [CH2]CC(=O)Nc1cccc(NC(C)=O)c1", "enthalpy_of_homolysis_kcal_per_mol": 90.0}
{"bond": "C-C", "radicals_formed": "ethyl radical, [CH2]C + [CH2]C(=O)Nc1cccc(NC(C)=O)c1", "enthalpy_of_homolysis_kcal_per_mol": 85.3}
{"bond": "C-C", "radicals_formed": "[CH2]CC + CC(=O)Nc1cccc(N[C]=O)c1", "enthalpy_of_homolysis_kcal_per_mol": 87.7}
{"bond": "C-N", "radicals_formed": "CCC[C]=O + CC(=O)Nc1cccc([NH])c1", "enthalpy_of_homolysis_kcal_per_mol": 84.3}
{"bond": "C-N", "radicals_formed": "CCCC([NH])=O + CC(=O)Nc1c[c]ccc1", "enthalpy_of_homolysis_kcal_per_mol": 111.1}
{"bond": "C-N", "radicals_formed": "CCCC(=O)Nc1c[c]ccc1 + CC([NH])=O", "enthalpy_of_homolysis_kcal_per_mol": 110.6}
{"bond": "C-N", "radicals_formed": "CCCC(=O)Nc1cccc([NH])c1 + acetyl radical, C[C]=O", "enthalpy_of_homolysis_kcal_per_mol": 83.9}
{"bond": "C-C", "radicals_formed": "CCCC(=O)Nc1cccc(N[C]=O)c1 + methyl radical, [CH3]", "enthalpy_of_homolysis_kcal_per_mol": 87.9}
{"bond": "C-H", "radicals_formed": "[CH2]CCC(=O)Nc1cccc(NC(C)=O)c1 + hydrogen atom, [H]", "enthalpy_of_homolysis_kcal_per_mol": 101.7}
{"bond": "C-H", "radicals_formed": "C[CH]CC(=O)Nc1cccc(NC(C)=O)c1 + hydrogen atom, [H]", "enthalpy_of_homolysis_kcal_per_mol": 98.4}
{"bond": "C-H", "radicals_formed": "CC[CH]C(=O)Nc1cccc(NC(C)=O)c1 + hydrogen atom, [H]", "enthalpy_of_homolysis_kcal_per_mol": 93.7}
{"bond": "N-H", "radicals_formed": "CCCC(=O)[N]c1cccc(NC(C)=O)c1 + hydrogen atom, [H]", "enthalpy_of_homolysis_kcal_per_mol": 97.9}
{"bond": "C-H", "radicals_formed": "CCCC(=O)Nc1[c]ccc(NC(C)=O)c1 + hydrogen atom, [H]", "enthalpy_of_homolysis_kcal_per_mol": 113.7}
{"bond": "C-H", "radicals_formed": "CCCC(=O)Nc1c[c]cc(NC(C)=O)c1 + hydrogen atom, [H]", "enthalpy_of_homolysis_kcal_per_mol": 112.8}
{"bond": "C-H", "radicals_formed": "CCCC(=O)Nc1cc[c]c(NC(C)=O)c1 + hydrogen atom, [H]", "enthalpy_of_homolysis_kcal_per_mol": 113.7}
{"bond": "N-H", "radicals_formed": "CCCC(=O)Nc1cccc([N]C(C)=O)c1 + hydrogen atom, [H]", "enthalpy_of_homolysis_kcal_per_mol": 96.9}
{"bond": "C-H", "radicals_formed": "[CH2]C(=O)Nc1cccc(NC(=O)CCC)c1 + hydrogen atom, [H]", "enthalpy_of_homolysis_kcal_per_mol": 97.9}
{"bond": "C-H", "radicals_formed": "CCCC(=O)Nc1[c]c(NC(C)=O)ccc1 + hydrogen atom, [H]", "enthalpy_of_homolysis_kcal_per_mol": 113.2}

N#CC(F)NC(=O)c1ccccc1

{"bond": "C-C", "radicals_formed": "[C]#N + O=C(N[CH]F)c1ccccc1", "enthalpy_of_homolysis_kcal_per_mol": 111.8}
{"bond": "C-F", "radicals_formed": "N#C[CH]NC(=O)c1ccccc1 + fluorine atom, [F]", "enthalpy_of_homolysis_kcal_per_mol": 96.5}
{"bond": "C-N", "radicals_formed": "N#C[CH]F + [NH]C(=O)c1ccccc1", "enthalpy_of_homolysis_kcal_per_mol": 89.9}
{"bond": "C-N", "radicals_formed": "N#CC([NH])F + O=[C]c1ccccc1", "enthalpy_of_homolysis_kcal_per_mol": 97.9}
{"bond": "C-C", "radicals_formed": "N#CC(F)N[C]=O + phenyl radical, [c]1ccccc1", "enthalpy_of_homolysis_kcal_per_mol": 103.8}
{"bond": "C-H", "radicals_formed": "N#C[C](F)NC(=O)c1ccccc1 + hydrogen atom, [H]", "enthalpy_of_homolysis_kcal_per_mol": 94.2}
{"bond": "N-H", "radicals_formed": "N#CC(F)[N]C(=O)c1ccccc1 + hydrogen atom, [H]", "enthalpy_of_homolysis_kcal_per_mol": 110.4}
{"bond": "C-H", "radicals_formed": "N#CC(F)NC(=O)c1[c]cccc1 + hydrogen atom, [H]", "enthalpy_of_homolysis_kcal_per_mol": 111.0}
{"bond": "C-H", "radicals_formed": "N#CC(F)NC(=O)c1c[c]ccc1 + hydrogen atom, [H]", "enthalpy_of_homolysis_kcal_per_mol": 113.2}
{"bond": "C-H", "radicals_formed": "N#CC(F)NC(=O)c1cc[c]cc1 + hydrogen atom, [H]", "enthalpy_of_homolysis_kcal_per_mol": 113.1}

O=P(O)(O)OCC=CCS

{"bond": "O-P", "radicals_formed": "O=[P](O)OCC=CCS + hydroxyl radical, [OH]", "enthalpy_of_homolysis_kcal_per_mol": 124.3}
{"bond": "O-P", "radicals_formed": "O=[P](O)O + [O]CC=CCS", "enthalpy_of_homolysis_kcal_per_mol": 115.4}
{"bond": "C-O", "radicals_formed": "[O]P(=O)(O)O + [CH2]C=CCS", "enthalpy_of_homolysis_kcal_per_mol": 79.9}
{"bond": "C-C", "radicals_formed": "[CH2]OP(=O)(O)O + [CH]=CCS", "enthalpy_of_homolysis_kcal_per_mol": 103.9}
{"bond": "C-C", "radicals_formed": "[CH]=CCOP(=O)(O)O + [CH2]S", "enthalpy_of_homolysis_kcal_per_mol": 98.7}
{"bond": "C-S", "radicals_formed": "[CH2]C=CCOP(=O)(O)O + sulfanyl radical, [SH]", "enthalpy_of_homolysis_kcal_per_mol": 63.3}
{"bond": "O-H", "radicals_formed": "[O]P(=O)(O)OCC=CCS + hydrogen atom, [H]", "enthalpy_of_homolysis_kcal_per_mol": 117.8}
{"bond": "C-H", "radicals_formed": "O=P(O)(O)O[CH]C=CCS + hydrogen atom, [H]", "enthalpy_of_homolysis_kcal_per_mol": 84.5}
{"bond": "C-H", "radicals_formed": "O=P(O)(O)OC[C]=CCS + hydrogen atom, [H]", "enthalpy_of_homolysis_kcal_per_mol": 109.8}
{"bond": "C-H", "radicals_formed": "O=P(O)(O)OCC=[C]CS + hydrogen atom, [H]", "enthalpy_of_homolysis_kcal_per_mol": 108.6}
{"bond": "C-H", "radicals_formed": "O=P(O)(O)OCC=C[CH]S + hydrogen atom, [H]", "enthalpy_of_homolysis_kcal_per_mol": 85.7}
{"bond": "S-H", "radicals_formed": "O=P(O)(O)OCC=CC[S] + hydrogen atom, [H]", "enthalpy_of_homolysis_kcal_per_mol": 87.7}

Cc1ccc(CC(C(=O)O)S(C)=O)cc1

{"bond": "C-C", "radicals_formed": "methyl radical, [CH3] + CS(=O)C(Cc1cc[c]cc1)C(=O)O", "enthalpy_of_homolysis_kcal_per_mol": 103.0}
{"bond": "C-C", "radicals_formed": "Cc1cc[c]cc1 + [CH2]C(C(=O)O)S(C)=O", "enthalpy_of_homolysis_kcal_per_mol": 101.9}
{"bond": "C-C", "radicals_formed": "[CH2]c1ccc(C)cc1 + CS(=O)[CH]C(=O)O", "enthalpy_of_homolysis_kcal_per_mol": 74.9}
{"bond": "C-C", "radicals_formed": "Cc1ccc(C[CH]S(C)=O)cc1 + O=[C]O", "enthalpy_of_homolysis_kcal_per_mol": 90.4}
{"bond": "C-O", "radicals_formed": "Cc1ccc(CC([C]=O)S(C)=O)cc1 + hydroxyl radical, [OH]", "enthalpy_of_homolysis_kcal_per_mol": 111.8}
{"bond": "C-S", "radicals_formed": "Cc1ccc(C[CH]C(=O)O)cc1 + C[S]=O", "enthalpy_of_homolysis_kcal_per_mol": 48.1}
{"bond": "C-S", "radicals_formed": "Cc1ccc(CC([S]=O)C(=O)O)cc1 + methyl radical, [CH3]", "enthalpy_of_homolysis_kcal_per_mol": 57.4}
{"bond": "C-H", "radicals_formed": "[CH2]c1ccc(CC(C(=O)O)S(C)=O)cc1 + hydrogen atom, [H]", "enthalpy_of_homolysis_kcal_per_mol": 88.9}
{"bond": "C-H", "radicals_formed": "Cc1[c]cc(CC(C(=O)O)S(C)=O)cc1 + hydrogen atom, [H]", "enthalpy_of_homolysis_kcal_per_mol": 112.0}
{"bond": "C-H", "radicals_formed": "Cc1c[c]c(CC(C(=O)O)S(C)=O)cc1 + hydrogen atom, [H]", "enthalpy_of_homolysis_kcal_per_mol": 112.1}
{"bond": "C-H", "radicals_formed": "Cc1ccc([CH]C(C(=O)O)S(C)=O)cc1 + hydrogen atom, [H]", "enthalpy_of_homolysis_kcal_per_mol": 88.0}
{"bond": "C-H", "radicals_formed": "Cc1ccc(C[C](C(=O)O)S(C)=O)cc1 + hydrogen atom, [H]", "enthalpy_of_homolysis_kcal_per_mol": 91.5}
{"bond": "O-H", "radicals_formed": "Cc1ccc(CC(C([O])=O)S(C)=O)cc1 + hydrogen atom, [H]", "enthalpy_of_homolysis_kcal_per_mol": 112.5}
{"bond": "C-H", "radicals_formed": "[CH2]S(=O)C(Cc1ccc(C)cc1)C(=O)O + hydrogen atom, [H]", "enthalpy_of_homolysis_kcal_per_mol": 102.1}

Nc1ccc(C(Br)CB(O)O)cc1

{"bond": "C-N", "radicals_formed": "amino radical, [NH2] + OB(O)CC(Br)c1cc[c]cc1", "enthalpy_of_homolysis_kcal_per_mol": 105.4}
{"bond": "C-C", "radicals_formed": "Nc1cc[c]cc1 + OB(O)C[CH]Br", "enthalpy_of_homolysis_kcal_per_mol": 102.2}
{"bond": "C-Br", "radicals_formed": "Nc1ccc([CH]CB(O)O)cc1 + bromine atom, [Br]", "enthalpy_of_homolysis_kcal_per_mol": 57.9}
{"bond": "C-C", "radicals_formed": "Nc1ccc([CH]Br)cc1 + [CH2]B(O)O", "enthalpy_of_homolysis_kcal_per_mol": 74.2}
{"bond": "C-B", "radicals_formed": "[CH2]C(Br)c1ccc(N)cc1 + O[B]O", "enthalpy_of_homolysis_kcal_per_mol": 102.4}
{"bond": "B-O", "radicals_formed": "Nc1ccc(C(Br)C[B]O)cc1 + hydroxyl radical, [OH]", "enthalpy_of_homolysis_kcal_per_mol": 150.3}
{"bond": "N-H", "radicals_formed": "[NH]c1ccc(C(Br)CB(O)O)cc1 + hydrogen atom, [H]", "enthalpy_of_homolysis_kcal_per_mol": 91.9}
{"bond": "C-H", "radicals_formed": "Nc1[c]cc(C(Br)CB(O)O)cc1 + hydrogen atom, [H]", "enthalpy_of_homolysis_kcal_per_mol": 113.4}
{"bond": "C-H", "radicals_formed": "Nc1c[c]c(C(Br)CB(O)O)cc1 + hydrogen atom, [H]", "enthalpy_of_homolysis_kcal_per_mol": 113.3}
{"bond": "C-H", "radicals_formed": "Nc1ccc([C](Br)CB(O)O)cc1 + hydrogen atom, [H]", "enthalpy_of_homolysis_kcal_per_mol": 86.3}
{"bond": "C-H", "radicals_formed": "Nc1ccc(C(Br)[CH]B(O)O)cc1 + hydrogen atom, [H]", "enthalpy_of_homolysis_kcal_per_mol": 93.9}
{"bond": "O-H", "radicals_formed": "Nc1ccc(C(Br)CB([O])O)cc1 + hydrogen atom, [H]", "enthalpy_of_homolysis_kcal_per_mol": 115.3}